# Torsional energies of CC=C=COC(F)(F)F (computed, gas phase, the rest relaxed at each angle, atoms numbered as in the SMILES, hydrogens last, from a machine-learned potential, ±0.1 kcal/mol)

C4-O5-C6-F7 angle (degrees)  relative energy (kcal/mol)
0                            2.7
30                           1.4
60                           0.0
90                           1.4
120                          2.7
150                          1.5
180                          0.0
210                          1.5
240                          2.7
270                          1.4
300                          0.0
330                          1.4